## Computed reaction enthalpies from bond strengths (isolated molecules, 298.15 K, bond dissociation enthalpies in kcal/mol, from a machine-learned potential, ±0.5 kcal/mol)

BrN1CCN(C2CC2)CC1 + S -> SC1CC1 + BrN1CCNCC1: ΔH 5.7 kcal/mol
  broken: C-N in BrN1CCN(C2CC2)CC1 92.5, S-H in S 90.9
  formed: C-S in SC1CC1 83.5, N-H in BrN1CCNCC1 94.2

C#CN1CCN(C#N)CC1 + F -> C#CN1CCN(F)CC1 + C#N: ΔH 48.4 kcal/mol
  broken: N-C in C#CN1CCN(C#N)CC1 109.4, F-H in F 136.3
  formed: N-F in C#CN1CCN(F)CC1 71.0, C-H in C#N 126.3